## Computed bonds broken and formed (isolated molecules, 298.15 K, bond dissociation enthalpies in kJ/mol, from a machine-learned potential, ±2 kJ/mol)

NCc1cccc(CC[N+](=O)[O-])c1 + methane, C -> Cc1cccc(CN)c1 + CC[N+](=O)[O-]; broken C-C in NCc1cccc(CC[N+](=O)[O-])c1 438, C-H in methane, C 438; formed C-C in Cc1cccc(CN)c1 431, C-H in CC[N+](=O)[O-] 431; ΔH 876 - 862 = 14 kJ/mol

Nc1cccc(CCBr)c1 + chloromethane, CCl -> methane, C + Nc1cc(CCBr)ccc1Cl; broken H-C in Nc1cccc(CCBr)c1 475, C-Cl in chloromethane, CCl 350; formed H-C in methane, C 438, C-Cl in Nc1cc(CCBr)ccc1Cl 413; ΔH 825 - 851 = -26 kJ/mol

Nc1cccc(CCC(F)(F)F)c1 + hydrogen bromide, Br -> Nc1cccc(C(Br)CC(F)(F)F)c1 + hydrogen, [H][H]; broken C-H in Nc1cccc(CCC(F)(F)F)c1 373, Br-H in hydrogen bromide, Br 365; formed C-Br in Nc1cccc(C(Br)CC(F)(F)F)c1 240, H-H in hydrogen, [H][H] 435; ΔH 738 - 675 = 63 kJ/mol